# Geometry, calculated (gas phase, Å, at the energy minimum)

## CN[C@H]1C[C@H](/C=C\c2cncc([Si](C)(C)C)c2)C[C@@H]2CCCC[C@H]21, C21H34N2Si

58
CN[C@H]1C[C@H](/C=C\c2cncc([Si](C)(C)C)c2)C[C@@H]2CCCC[C@H]21
H 3.68 -3.30 2.12
C 3.12 -0.35 3.33
H -2.70 -1.88 2.32
C 3.68 -1.91 -1.94
H 0.59 -2.97 -2.09
N -2.56 -0.26 1.02
C -1.48 1.91 1.74
H -1.75 -0.55 3.00
H -3.55 -0.04 -1.36
H -1.00 0.34 -1.19
C -3.67 1.05 -1.36
H 0.54 -1.40 -1.30
H -3.83 2.65 -2.79
H 0.80 3.33 2.18
H 3.54 -2.41 -2.90
H -0.19 3.16 -0.35
C -2.59 1.20 0.95
H 1.99 0.14 0.21
C 2.98 -4.45 -0.37
H -1.66 2.99 1.70
C 0.79 -2.45 -1.15
C 2.52 0.33 2.27
H -4.63 1.26 -0.89
H 2.35 -4.89 0.40
C -2.61 -0.79 2.37
C 2.08 1.72 2.45
C -2.27 1.33 -3.42
H -1.28 3.03 -2.56
H 3.46 -0.85 -2.08
C 0.97 2.28 1.95
C -0.10 1.61 1.15
C 2.80 -1.71 0.97
H -2.24 1.73 -4.44
H 4.73 -2.00 -1.66
H 4.02 -4.58 -0.07
H -1.73 -0.61 0.55
C -2.55 1.66 -0.51
N 3.53 -1.62 3.28
H -0.18 1.74 -3.03
Si 2.57 -2.65 -0.63
C -3.63 1.58 -2.79
H 3.27 0.16 4.28
H -2.71 2.75 -0.49
H -3.55 1.50 1.37
H 0.06 0.53 1.18
H -4.42 1.11 -3.38
C 2.39 -0.37 1.07
C -1.16 1.94 -2.58
C 3.35 -2.27 2.12
C -0.07 2.07 -0.32
H 0.11 -2.86 -0.40
H 2.83 -5.01 -1.29
H -1.51 1.62 2.79
H -3.51 -0.41 2.87
H 2.72 2.33 3.08
H 0.90 1.85 -0.76
H -2.11 0.25 -3.51
C -1.18 1.43 -1.15

Rotational constants (GHz): 0.295, 0.143, 0.120

## C#CCOC(=S)C[N+](=O)[O-], C5H5NO3S

15
C#CCOC(=S)C[N+](=O)[O-]
C -1.17 0.36 0.21
O 0.23 0.38 2.61
H -0.79 -1.14 -1.94
C -0.09 -1.28 -1.11
O 1.09 2.28 2.00
O -0.04 -0.06 -0.34
C -0.90 1.61 1.00
C 1.25 -1.57 -1.58
H -0.48 -2.08 -0.47
H -0.62 2.43 0.35
H -1.76 1.86 1.61
S -2.65 -0.29 0.03
C 2.35 -1.83 -1.98
N 0.25 1.40 1.94
H 3.33 -2.06 -2.32

Rotational constants (GHz): 1.289, 0.851, 0.564

## CC(C)[C@]12CCCC[C@H]1[C@H](C(C)(C)C)CN2, C15H29N

45
CC(C)[C@]12CCCC[C@H]1[C@H](C(C)(C)C)CN2
H 2.57 2.25 1.32
H -1.64 2.72 0.57
N -1.95 0.12 -0.43
C 1.71 0.77 0.01
H 0.74 3.37 0.10
C 1.21 -2.84 -0.30
C -0.29 -3.31 1.62
C -0.15 -0.96 0.76
C -1.56 -1.16 0.19
C -0.78 1.02 -0.47
H -1.08 1.44 1.62
H 2.52 0.06 0.15
C -1.99 2.60 -2.05
H 1.97 1.35 -0.89
C 0.40 0.04 -0.27
C 1.77 -2.02 1.99
H -1.55 -1.94 -0.57
H 0.39 3.40 1.82
H -0.24 -0.47 1.73
H -2.71 0.55 0.09
H -2.29 -1.46 0.95
H -1.30 0.04 -2.97
H 0.28 -4.19 1.92
H 0.44 0.36 -3.03
H 1.38 -1.68 2.95
H 0.52 -0.52 -1.20
H 2.48 -1.28 1.64
H -1.07 -3.63 0.93
H -2.87 1.96 -2.04
C -0.55 0.82 -3.01
H 1.43 1.18 2.11
H -2.12 3.39 -1.30
H 1.66 -3.82 -0.11
C -0.73 1.77 -1.82
C 1.62 1.73 1.19
H 1.99 -2.19 -0.71
H 2.33 -2.95 2.17
H 0.12 2.45 -1.79
C -0.82 2.01 0.72
H -0.67 1.37 -3.94
C 0.49 2.74 0.96
H 0.44 -2.97 -1.06
H -1.94 3.09 -3.02
H -0.78 -2.91 2.52
C 0.64 -2.27 1.00

Rotational constants (GHz): 0.811, 0.407, 0.349

## CC(C)[C@]12CCCC[C@@H]1[C@H](C(C)(C)C)CN2, C15H29N

45
CC(C)[C@]12CCCC[C@@H]1[C@H](C(C)(C)C)CN2
H -3.99 -1.02 -0.60
H 0.33 0.98 1.87
H -0.83 -2.57 0.65
C -3.27 -1.68 -0.10
H 2.78 3.21 -0.25
C 0.97 2.79 0.82
H 1.44 2.17 -1.96
H -1.81 -2.34 2.09
C 2.21 2.33 0.05
H 3.37 -0.21 0.72
H -0.42 -1.29 1.81
C 1.58 -0.89 -0.32
H 3.28 -1.00 -1.67
C 1.89 1.51 -1.21
C -0.04 1.66 1.10
N 0.27 -0.12 -2.19
H 1.89 -1.92 -2.21
H 2.89 -2.51 -0.87
C -0.98 -0.76 -1.75
H 1.28 3.26 1.75
C -1.51 0.02 -0.51
H -2.86 -2.36 -0.84
H -3.47 0.80 1.15
C -1.24 -1.82 1.32
H 0.03 0.70 -2.74
C 0.91 0.37 -0.95
H 0.45 3.55 0.24
C -2.18 -0.85 0.59
H 2.66 -1.68 1.36
H -0.54 1.82 -0.89
H -0.95 2.11 1.50
H -1.69 -0.77 -2.57
H -3.82 -2.27 0.64
H -3.50 -0.56 2.27
H 2.82 1.14 -1.66
H 2.85 1.76 0.71
H 1.93 -0.12 1.73
C -2.85 0.04 1.63
H -2.13 0.54 2.27
C 2.42 -0.69 0.95
H -0.76 -1.79 -1.49
C -0.32 0.98 -0.22
H -2.33 0.66 -0.85
H 0.78 -1.56 -0.05
C 2.46 -1.62 -1.34

Rotational constants (GHz): 0.749, 0.442, 0.379

## CS(=O)(=O)C(=O)/C=C\[C@H](O)CO, C6H10O5S

22
CS(=O)(=O)C(=O)/C=C\[C@H](O)CO
H 1.62 -3.25 3.18
H 0.48 3.15 -2.38
H -0.05 1.91 0.74
H -1.54 -1.60 -0.42
C 0.10 -0.82 0.77
H 1.00 1.17 -1.09
C -0.88 -0.75 -0.31
H -0.06 1.73 -3.28
O 0.75 0.08 1.25
C 1.47 -2.26 2.75
S 0.31 -2.51 1.44
H 2.40 -1.88 2.34
C -0.05 1.50 -1.15
C -0.24 2.33 -2.40
O -0.95 -2.90 1.99
H 1.05 -1.58 3.48
H -1.71 0.27 -1.93
C -0.95 0.29 -1.16
O -0.35 2.36 -0.06
H -1.75 3.27 -1.67
O 0.93 -3.30 0.41
O -1.57 2.80 -2.49

Rotational constants (GHz): 2.194, 0.363, 0.344